## Calculated deprotonation enthalpy by substituent (gas phase, 298.15 K, from a machine-learned potential, ±0.02 eV)

substituent	molecule	product	deprotonation enthalpy (eV)
methyl	CCC(=O)OCC(=O)OC	C[CH-]C(=O)OCC(=O)OC	15.931
ethyl	CCCC(=O)OCC(=O)OC	CC[CH-]C(=O)OCC(=O)OC	15.871
cyano	COC(=O)COC(=O)CC#N	COC(=O)COC(=O)[CH-]C#N	14.567
H	COC(=O)COC(C)=O	[CH2-]C(=O)OCC(=O)OC	15.906
dimethylamino	COC(=O)COC(=O)CN(C)C	COC(=O)COC(=O)[CH-]N(C)C	15.767
hydroxy	COC(=O)COC(=O)CO	COC(=O)COC(=O)[CH-]O	15.843
formyl	COC(=O)COC(=O)CC=O	COC(=O)COC(=O)[CH-]C=O	14.569
carbamoyl	COC(=O)COC(=O)CC(N)=O	COC(=O)COC(=O)[CH-]C(N)=O	14.801
amino	COC(=O)COC(=O)CN	COC(=O)COC(=O)[CH-]N	15.877
chloro	COC(=O)COC(=O)CCl	COC(=O)COC(=O)[CH-]Cl	15.444
vinyl	C=CCC(=O)OCC(=O)OC	C=C[CH-]C(=O)OCC(=O)OC	15.214
hydroxymethyl	COC(=O)COC(=O)CCO	COC(=O)COC(=O)[CH-]CO	15.616
phosphonooxy	COC(=O)COC(=O)COP(=O)(O)O	COC(=O)COC(=O)[CH-]OP(=O)(O)O	14.968
phenyl	COC(=O)COC(=O)Cc1ccccc1	COC(=O)COC(=O)[CH-]c1ccccc1	15.099
tert-butyl	COC(=O)COC(=O)CC(C)(C)C	COC(=O)COC(=O)[CH-]C(C)(C)C	15.797
methoxy	COCC(=O)OCC(=O)OC	CO[CH-]C(=O)OCC(=O)OC	15.875
isopropyl	COC(=O)COC(=O)CC(C)C	COC(=O)COC(=O)[CH-]C(C)C	15.843
aminomethyl	COC(=O)COC(=O)CCN	COC(=O)COC(=O)[CH-]CN	15.799
fluoro	COC(=O)COC(=O)CF	COC(=O)COC(=O)[CH-]F	15.797
carboxy	COC(=O)COC(=O)CC(=O)O	COC(=O)COC(=O)[CH-]C(=O)O	14.348